**Computed bonds broken and formed (gas phase, 298.15 K, bond dissociation enthalpies in kJ/mol, ±2 kJ/mol)**

CC(C)CC=CC=O + bromine, BrBr -> O=CC=CBr + CC(C)CBr; broken C-C in CC(C)CC=CC=O 432.5, Br-Br in bromine, BrBr 192.5; formed C-Br in O=CC=CBr 335.5, C-Br in CC(C)CBr 300.2; ΔH 625.0 - 635.7 = -10.7 kJ/mol